Computed forces (eV/Å, ±0.009) and positions (Å), distorted molecules. Atoms in the order of the SMILES, hydrogens last

C=C[C@@H](O)O/C=C\c1ccc(C)cc1:

Energy above the relaxed shape: 1.714 eV

{"atoms": ["C", "C", "C", "O", "O", "C", "C", "C", "C", "C", "C", "C", "C", "C", "H", "H", "H", "H", "H", "H", "H", "H", "H", "H", "H", "H", "H", "H"],
 "forces": [[1.075, -3.187, 2.35], [0.043, 3.567, -1.058], [-2.864, 2.123, -1.259], [0.981, -0.521, 2.75], [-0.737, -1.246, 0.486], [2.669, 1.681, -3.127], [-0.444, 0.36, 0.056], [-2.874, -5.256, -0.67], [3.422, 6.044, 1.511], [-0.383, -1.492, -1.113], [-0.837, 1.191, 3.543], [3.315, -2.045, 1.588], [2.498, 0.04, -7.071], [-1.103, 0.811, 5.266], [-0.935, 0.413, -1.379], [-0.191, -0.661, -0.734], [-0.231, -0.116, 0.321], [0.904, -0.614, -0.617], [1.153, -0.633, -0.741], [-0.738, -0.243, 1.817], [0.007, 0.098, 0.593], [-0.403, -1.265, -1.713], [-0.265, -0.324, 0.254], [-0.105, 0.732, -0.088], [-1.422, 1.007, 0.023], [-1.721, -0.1, -2.321], [0.09, 0.878, 1.294], [-0.903, -1.244, 0.042]],
 "positions": [[-2.419, -4.171, 0.873], [-2.434, -2.891, 0.883], [-1.813, -2.058, 1.955], [-1.034, -2.742, 2.76], [-1.151, -0.955, 1.288], [-0.824, 0.03, 2.15], [0.003, 1.026, 1.707], [0.582, 1.378, 0.382], [1.363, 2.396, 0.181], [1.95, 2.812, -1.057], [1.735, 2.007, -2.213], [2.299, 2.353, -3.531], [0.86, 0.899, -1.94], [0.37, 0.545, -0.807], [-1.905, -4.69, 1.748], [-2.936, -4.734, 0.148], [-2.829, -2.319, 0.042], [-2.637, -1.587, 2.589], [-0.306, -3.073, 2.275], [-1.064, -0.052, 3.151], [0.226, 1.801, 2.414], [1.591, 3.092, 1.096], [2.573, 3.708, -1.132], [2.766, 3.314, -3.539], [3.175, 1.617, -3.729], [1.58, 2.211, -4.237], [0.686, 0.223, -2.848], [-0.198, -0.319, -0.695]]}

C=C[C@H](C[C@H](C=C)[N+](=O)[O-])c1ccncc1:

Energy above the relaxed shape: 3.892 eV

{"atoms": ["C", "C", "C", "C", "C", "C", "C", "N", "O", "O", "C", "C", "C", "N", "C", "C", "H", "H", "H", "H", "H", "H", "H", "H", "H", "H", "H", "H", "H", "H"],
 "forces": [[-1.143, 3.377, -0.116], [4.977, -4.063, 0.887], [-0.909, 5.211, -2.245], [0.291, -2.432, -0.37], [1.203, 1.012, -1.267], [4.258, -3.133, 13.276], [-5.872, 4.514, -14.674], [-1.687, -8.307, -0.994], [-1.495, 2.007, 0.142], [2.778, 5.922, -0.034], [0.369, -3.029, 5.102], [3.684, -0.482, 4.432], [2.483, 0.044, 1.454], [-7.075, -0.982, -1.503], [4.596, 3.042, -3.567], [-2.191, -0.045, -1.718], [0.461, -1.072, -0.062], [1.909, -0.259, 0.116], [-5.488, 0.33, -0.409], [0.699, -0.453, 0.571], [-0.575, 0.092, -0.103], [-0.39, -0.125, 0.03], [-0.149, -0.426, 0.157], [0.018, -0.764, -0.435], [0.805, -0.846, 1.296], [0.848, 0.982, 2.055], [-3.098, 0.845, -4.32], [-0.22, -0.459, 0.295], [0.843, -0.641, 1.74], [0.07, 0.144, 0.264]],
 "positions": [[0.33, 2.801, 0.242], [-0.455, 1.777, 0.308], [0.145, 0.252, 0.555], [-0.012, -0.468, -0.729], [0.758, 0.039, -1.886], [0.677, -0.827, -3.22], [0.299, -0.29, -4.199], [2.245, 0.144, -1.433], [2.823, -0.992, -1.219], [2.807, 1.126, -1.526], [-0.567, -0.276, 1.661], [-1.938, -0.691, 1.644], [-2.481, -1.325, 2.739], [-1.695, -1.662, 3.891], [-0.518, -1.306, 3.975], [0.165, -0.6, 2.888], [-0.109, 3.83, 0.148], [1.356, 2.776, 0.364], [-1.42, 1.844, 0.245], [1.174, 0.493, 0.727], [0.408, -1.481, -0.563], [-1.044, -0.557, -1.036], [0.553, 1.091, -2.143], [1.009, -1.818, -3.023], [-0.091, 0.732, -4.467], [0.086, -0.912, -5.191], [-2.465, -0.563, 0.838], [-3.528, -1.545, 2.75], [0.063, -1.513, 4.806], [1.228, -0.418, 2.895]]}